# Isomers, computed (gas phase, 298.15 K)

## C6H11NO3S (±0.5 kcal/mol)

| isomer | enthalpy above the lowest of these (kcal/mol) |
| --- | --- |
| CSCN(C=O)CCC(=O)O | 0.0 |
| CC(=O)OCC(=O)N(C)CS | 7.7 |
| CS[C@@H]1CN(C(=O)O)CCO1 | 8.2 |
| C[C@@H]1CC(=O)N(S(C)(=O)=O)C1 | 10.0 |
| CN1C[C@@H](S(C)(=O)=O)CC1=O | 12.1 |
| COC(=O)COC(=N)CSC | 21.0 |
| CO/C(COC(C)=O)=N/CS | 26.6 |
| CC(=O)C/N=C/CS(C)(=O)=O | 35.2 |
| CC(=O)C[N@@]1C[C@@H]1S(C)(=O)=O | 54.4 |
| CC#CC[C@@](N)(O)S(C)(=O)=O | 54.7 |
| COC/N=C/C=C/S(C)(=O)=O | 61.8 |
| C/N=C(\C[C@@H]1CO1)S(C)(=O)=O | 66.9 |

## C7H8O3 (±0.5 kcal/mol)

| isomer | enthalpy above the lowest of these (kcal/mol) |
| --- | --- |
| CC(=O)Oc1ccc(C)o1 | 0.0 |
| OCOc1cccc(O)c1 | 0.1 |
| COC(=O)Cc1ccco1 | 3.8 |
| O=C(O)CC1C=COC=C1 | 5.1 |
| O=C/C=C(/C(=O)O)C1CC1 | 19.3 |
| C#CCCC(=O)CC(=O)O | 20.5 |
| C#C[C@@H]1C(=O)OC[C@H]1CO | 32.6 |
| C#C[C@@H]1C[C@@H](OC)OC1=O | 33.7 |
| O/C=C\OCc1ccco1 | 34.6 |
| CC(=O)C(=C=O)C[C@@H]1CO1 | 35.2 |
| CC#C[C@@H]1O[C@@H]1CC(=O)O | 42.2 |
| C=C/C=C(\O)C(=O)[C@@H]1CO1 | 44.2 |

## C8H9NO4 (±0.6 kcal/mol)

| isomer | enthalpy above the lowest of these (kcal/mol) |
| --- | --- |
| COC(=O)c1cocc1NC(C)=O | 0.0 |
| COC(=O)CC(=O)C(=O)CCC#N | 12.4 |
| O=[N+]([O-])c1ccc(COCO)cc1 | 74.5 |
| CC(=O)O/C=C/C=C/C=C/[N+](=O)[O-] | 89.5 |

## C7H12O3S (±0.2 kcal/mol)

| isomer | enthalpy above the lowest of these (kcal/mol) |
| --- | --- |
| CSCOC(=O)/C=C/CCO | 0.0 |
| CSCOC(=O)/C=C\CCO | 0.1 |

## C9H16ClNO2S (±0.2 kcal/mol)

| isomer | enthalpy above the lowest of these (kcal/mol) |
| --- | --- |
| C[C@@H](CC(=O)O)[C@@H]1CSCN[C@@H](Cl)C1 | 0.0 |
| C[C@@H](CC(=O)O)[C@H]1CSCN[C@@H](Cl)C1 | 0.9 |
| C[C@@H](CC(=O)O)[C@@H]1CSCN[C@H](Cl)C1 | 1.1 |
| C[C@@H](CC(=O)O)[C@H]1CSCN[C@H](Cl)C1 | 1.9 |

## C9H14O2S (±0.5 kcal/mol)

| isomer | enthalpy above the lowest of these (kcal/mol) |
| --- | --- |
| C=C[C@@H](CC)S/C=C\CC(=O)O | 0.0 |
| C=C[C@@H](OC(C)=O)S/C=C/CC | 8.7 |
| C=CC[C@@H](C=C)OC(=O)CSC | 11.8 |
| C=C[C@@H](CO)S/C=C\CC(C)=O | 17.7 |
| C=C[C@@H](CC(C)=O)S/C=C\CO | 21.1 |
| C=C[C@@H](CC(C)=O)S/C=C/OC | 26.5 |
| C=C[C@@H](S)OC/C=C/CC(C)=O | 27.0 |
| C=C[C@@H](COC)S/C=C/C(C)=O | 28.2 |
| C=C[C@@H](OC/C=C/SC)C(C)=O | 29.1 |
| C=C[C@@H](CCO)S/C=C\[C@H]1CO1 | 48.9 |
| C=C/C=C/CO[C@@H](C=C)[S@@](C)=O | 54.3 |
| C=C[C@@H](OC/C=C/[C@H]1CO1)SC | 57.1 |